# Computed proton affinities of CC(C)C(C)CCC(=O)O (isolated molecules, 298.15 K, from a machine-learned potential, ±2 kJ/mol)

ion formed: atom | proton affinity (kJ/mol)
CC(C)C(C)CCC(O)=[OH+]: O | 818.2